Computed reaction thermochemistry (isolated molecules, 298.15 K, machine-learned potential, ±0.4 kcal/mol)

reaction,type,heat of reaction (kcal/mol)
CC(C)CCl + C (methane) ⇌ CC (ethane) + CCCCl,exchange of groups with methane,4.5
CC(C)CCl + ClCl (chlorine) ⇌ CC(CCl)CCl + Cl (hydrogen chloride),chlorination of a saturated carbon,-28.7
CC(C)CCl + C (methane) ⇌ CC(C)C (isobutane) + CCl (chloromethane),exchange of groups with methane,4.8
CC(C)CCl ⇌ C=C(C)C (isobutene) + Cl (hydrogen chloride),loss of hydrogen chloride,12.8
CCl (chloromethane) + ClCl (chlorine) ⇌ ClCCl (dichloromethane) + Cl (hydrogen chloride),chlorination of a saturated carbon,-24.9
CCl (chloromethane) + O (water) ⇌ CO (methanol) + Cl (hydrogen chloride),exchange of chlorine for hydroxyl,7.4